Calculated positions (Å) and forces (meV/Å, ±9), one bond to hydrogen stretched or pressed. Atoms in the order of the SMILES, hydrogens last

| molecule | bond | relaxed length (Å) | length (Å) | force on H, away from its neighbour (meV/Å) | energy above the relaxed shape (meV) |
| --- | --- | --- | --- | --- | --- |
| CC(C)(C)C[C@H](N)C#N | C1–H12 | 1.092 | 0.961 | 6292 | 361 |

CC(C)(C)C[C@H](N)C#N:

23
positions, forces
C 1.649 -0.928 -0.207 -2746 -583 -5253
C 0.132 -0.896 -0.029 -49 -20 -121
C -0.545 -1.010 -1.394 -39 -2 20
C -0.288 -2.089 0.830 26 9 -18
C -0.295 0.368 0.731 -6 3 -30
C 0.030 1.726 0.105 6 15 24
N -0.049 2.758 1.139 20 -28 -25
C -0.860 2.035 -1.036 -17 8 -27
N -1.578 2.334 -1.893 21 -7 27
H 1.999 -0.135 -0.867 -46 -19 -95
H 1.954 -1.877 -0.649 -52 9 -98
H 2.098 -0.837 0.638 2910 598 5547
H -0.313 -1.979 -1.839 6 6 4
H -0.209 -0.240 -2.086 1 -2 5
H -1.629 -0.929 -1.306 -7 -2 -9
H 0.003 -3.024 0.350 3 -8 -1
H 0.184 -2.051 1.813 -4 -1 6
H -1.369 -2.105 0.971 -10 3 8
H -1.372 0.325 0.921 8 1 6
H 0.203 0.371 1.702 7 4 27
H 1.053 1.719 -0.272 -14 5 -4
H -0.986 2.784 1.520 -16 2 9
H 0.126 3.670 0.738 -1 9 -4